Bond lengths and angles, calculated (gas phase, atoms numbered as in the SMILES, hydrogens last):

Clc1ccc([C@@H]2CC[C@H]2Oc2ccccc2)cc1

bond,length (Å)
Cl1-C2,1.732
C2:C3,1.389
C3:C4,1.389
C4:C5,1.397
C5-C6,1.495
C6-C7,1.550
C7-C8,1.544
C8-C9,1.528
C9-O10,1.406
O10-C11,1.366
C11:C12,1.391
C12:C13,1.395
C13:C14,1.386
C14:C15,1.394
C15:C16,1.385
C5:C17,1.394
C17:C18,1.390
C18:C2,1.388
C9-C6,1.556
C16:C11,1.396
C3-H19,1.080
C4-H20,1.083
C6-H21,1.091
C7-H22,1.086
C7-H23,1.089
C8-H24,1.086
C8-H25,1.088
C9-H26,1.094
C12-H27,1.079
C13-H28,1.081
C14-H29,1.080
C15-H30,1.081
C16-H31,1.081
C17-H32,1.082
C18-H33,1.080

angle,value (degrees)
Cl1-C2-C3,119.5
Cl1-C2-C18,119.6
C3-C2-C18,120.9
C2-C3-C4,119.1
C3-C4-C5,121.3
C4-C5-C6,121.1
C4-C5-C17,118.2
C6-C5-C17,120.7
C5-C6-C7,120.4
C5-C6-C9,120.3
C7-C6-C9,86.8
C6-C7-C8,88.7
C7-C8-C9,88.0
C8-C9-O10,113.1

C/N=C(\CCF)c1ccc(C)cc1

bond,length (Å)
C1-N2,1.453
N2=C3,1.278
C3-C4,1.514
C4-C5,1.516
C5-F6,1.387
C3-C7,1.488
C7:C8,1.394
C8:C9,1.393
C9:C10,1.389
C10-C11,1.502
C10:C12,1.399
C12:C13,1.383
C13:C7,1.401
C1-H14,1.092
C1-H15,1.092
C1-H16,1.086
C4-H17,1.088
C4-H18,1.088
C5-H19,1.089
C5-H20,1.090
C8-H21,1.080
C9-H22,1.082
C11-H23,1.090
C11-H24,1.090
C11-H25,1.088
C12-H26,1.083
C13-H27,1.080

angle,value (degrees)
C1-N2-C3,119.5
N2-C3-C4,124.0
N2-C3-C7,117.7
C4-C3-C7,118.3
C3-C4-C5,110.4
C4-C5-F6,109.5
C3-C7-C8,122.2
C3-C7-C13,119.7
C8-C7-C13,118.1
C7-C8-C9,120.9
C8-C9-C10,121.1
C9-C10-C11,121.4
C9-C10-C12,118.0
C11-C10-C12,120.6

CN(C)c1ccc(CCl)cc1

bond,length (Å)
C1-N2,1.448
N2-C3,1.448
N2-C4,1.386
C4:C5,1.406
C5:C6,1.386
C6:C7,1.392
C7-C8,1.488
C8-Cl9,1.807
C7:C10,1.392
C10:C11,1.386
C11:C4,1.406
C1-H12,1.086
C1-H13,1.096
C1-H14,1.088
C3-H15,1.089
C3-H16,1.086
C3-H17,1.096
C5-H18,1.078
C6-H19,1.083
C8-H20,1.085
C8-H21,1.085
C10-H22,1.083
C11-H23,1.078

angle,value (degrees)
C1-N2-C3,116.0
C1-N2-C4,117.8
C3-N2-C4,117.6
N2-C4-C5,121.3
N2-C4-C11,121.2
C5-C4-C11,117.5
C4-C5-C6,120.8
C5-C6-C7,121.5
C6-C7-C8,121.1
C6-C7-C10,117.8
C8-C7-C10,121.0
C7-C8-Cl9,111.8
C7-C10-C11,121.5
C10-C11-C4,120.8

CC(=O)C[C@@H](CO)S(C)(=O)=O

bond,length (Å)
C1-C2,1.499
C2=O3,1.213
C2-C4,1.517
C4-C5,1.519
C5-C6,1.528
C6-O7,1.406
C5-S8,1.816
S8-C9,1.761
S8=O10,1.442
S8=O11,1.438
C1-H12,1.085
C1-H13,1.090
C1-H14,1.091
C4-H15,1.095
C4-H16,1.090
C5-H17,1.090
C6-H18,1.090
C6-H19,1.093
O7-H20,0.963
C9-H21,1.088
C9-H22,1.087
C9-H23,1.086

angle,value (degrees)
C1-C2-O3,122.6
C1-C2-C4,116.4
O3-C2-C4,121.0
C2-C4-C5,113.1
C4-C5-C6,112.2
C4-C5-S8,109.3
C6-C5-S8,110.0
C5-C6-O7,112.9
C5-S8-C9,104.8
C5-S8-O10,108.1
C5-S8-O11,108.3
C9-S8-O10,107.7
C9-S8-O11,108.5
O10-S8-O11,118.6